Conformers, computed (isolated molecules, atoms numbered as in the SMILES, hydrogens last, ±0.1 kcal/mol)

COCC[C@@H](OC(C)=O)C1CCC1:

conformer: shape | ΔE (kcal/mol)
1: C1-O2-C3-C4 -176°; O2-C3-C4-C5 64°; C3-C4-C5-O6 66°; C4-C5-O6-C7 -138°; C5-O6-C7-C8 180° | 0.00
2: C1-O2-C3-C4 180°; O2-C3-C4-C5 178°; C3-C4-C5-O6 66°; C4-C5-O6-C7 -100°; C5-O6-C7-C8 -178° | 0.20
3: C1-O2-C3-C4 180°; O2-C3-C4-C5 -57°; C3-C4-C5-O6 179°; C4-C5-O6-C7 -134°; C5-O6-C7-C8 -179° | 0.82
4: C1-O2-C3-C4 71°; O2-C3-C4-C5 56°; C3-C4-C5-O6 63°; C4-C5-O6-C7 -143°; C5-O6-C7-C8 180° | 1.04
5: C1-O2-C3-C4 -178°; O2-C3-C4-C5 179°; C3-C4-C5-O6 -61°; C4-C5-O6-C7 -140°; C5-O6-C7-C8 -178° | 1.19

COCC[C@@H](OC(C)=O)N(C)C:

1: C1-O2-C3-C4 -175°; O2-C3-C4-C5 63°; C3-C4-C5-O6 69°; C4-C5-O6-C7 -133°; C5-O6-C7-C8 -179° | 0.00
2: C1-O2-C3-C4 176°; O2-C3-C4-C5 -61°; C3-C4-C5-O6 -177°; C4-C5-O6-C7 -89°; C5-O6-C7-C8 -178° | 0.44
3: C1-O2-C3-C4 -67°; O2-C3-C4-C5 -55°; C3-C4-C5-O6 173°; C4-C5-O6-C7 -83°; C5-O6-C7-C8 -178° | 0.66
4: C1-O2-C3-C4 78°; O2-C3-C4-C5 -176°; C3-C4-C5-O6 -178°; C4-C5-O6-C7 -85°; C5-O6-C7-C8 -178° | 1.46
5: C1-O2-C3-C4 -68°; O2-C3-C4-C5 -63°; C3-C4-C5-O6 75°; C4-C5-O6-C7 -124°; C5-O6-C7-C8 173° | 1.61

COCC[C@@H](OC(C)=O)c1ccc([N+](=O)[O-])cc1:

1: C1-O2-C3-C4 173°; O2-C3-C4-C5 -75°; C3-C4-C5-O6 65°; C4-C5-O6-C7 -93°; C5-O6-C7-C8 173° | 0.00
2: C1-O2-C3-C4 -178°; O2-C3-C4-C5 -177°; C3-C4-C5-O6 178°; C4-C5-O6-C7 -160°; C5-O6-C7-C8 -177° | 0.98
3: C1-O2-C3-C4 72°; O2-C3-C4-C5 57°; C3-C4-C5-O6 65°; C4-C5-O6-C7 -161°; C5-O6-C7-C8 -179° | 1.00
4: C1-O2-C3-C4 -179°; O2-C3-C4-C5 179°; C3-C4-C5-O6 -61°; C4-C5-O6-C7 -84°; C5-O6-C7-C8 179° | 1.66

COCC[C@@H](OC(C)=O)c1cccs1:

1: C1-O2-C3-C4 177°; O2-C3-C4-C5 -57°; C3-C4-C5-O6 -174°; C4-C5-O6-C7 -84°; C5-O6-C7-C8 -180° | 0.00
2: C1-O2-C3-C4 -177°; O2-C3-C4-C5 -177°; C3-C4-C5-O6 177°; C4-C5-O6-C7 -156°; C5-O6-C7-C8 -175° | 0.51
3: C1-O2-C3-C4 71°; O2-C3-C4-C5 54°; C3-C4-C5-O6 62°; C4-C5-O6-C7 -154°; C5-O6-C7-C8 -178° | 0.77
4: C1-O2-C3-C4 172°; O2-C3-C4-C5 -75°; C3-C4-C5-O6 65°; C4-C5-O6-C7 -92°; C5-O6-C7-C8 172° | 0.85
5: C1-O2-C3-C4 70°; O2-C3-C4-C5 53°; C3-C4-C5-O6 63°; C4-C5-O6-C7 -159°; C5-O6-C7-C8 -178° | 1.90